**Conformers, computed (gas phase, atoms numbered as in the SMILES, hydrogens last, machine-learned potential, ±0.4 kJ/mol)**

**CC(=O)[C@]12C[C@H](C(N)=O)NCC[C@@H]1CN[C@@H]2S**

conformer: shape, energy above the lowest (kJ/mol)
1: C1-C2-C4-C5 -167°; C5-C6-C7-N8 -137°; C6-C7-N8-H24 -179°; N15-C16-S17-H36 164°; hydrogen bond N10-H···O3 2.12 Å, 0.0
2: C1-C2-C4-C5 -20°; C5-C6-C7-N8 -145°; C6-C7-N8-H24 -174°; N15-C16-S17-H36 62°, 4.1
3: C1-C2-C4-C5 -19°; C5-C6-C7-N8 -154°; C6-C7-N8-H24 -2°; N15-C16-S17-H36 -58°, 4.4
4: C1-C2-C4-C5 -16°; C5-C6-C7-N8 49°; C6-C7-N8-H24 1°; N15-C16-S17-H36 180°; hydrogen bond N10-H···O9 2.09 Å, 5.8

**CC(=O)[C@]12C[C@H](F)c3ncncc3[C@H]1CCC[C@]2(N)C(=O)O**

1: C1-C2-C4-C5 117°; C17-C18-N19-H38 42°; C17-C18-C20-O21 -89°; C18-C20-O22-H40 9°; C2 on C4 equatorial; C5 on C4 axial; C13 on C14 equatorial; N19 on C18 equatorial; C20 on C18 axial; hydrogen bond N19-H···O3 2.03 Å; hydrogen bond O22-H···N19 1.87 Å, 0.0
2: C1-C2-C4-C5 110°; C17-C18-N19-H38 -59°; C17-C18-C20-O21 -113°; C18-C20-O22-H40 180°; C2 on C4 equatorial; C5 on C4 axial; C13 on C14 equatorial; N19 on C18 equatorial; C20 on C18 axial; hydrogen bond N19-H···O3 2.05 Å, 9.7
3: C1-C2-C4-C5 -49°; C17-C18-N19-H38 -43°; C17-C18-C20-O21 -40°; C18-C20-O22-H40 175°; C2 on C4 equatorial; C5 on C4 axial; C13 on C14 equatorial; N19 on C18 equatorial; C20 on C18 axial, 24.4